Deprotonation enthalpies of O=[N+]([O-])c1ccnc(CO)n1 (computed, gas phase, 298.15 K, machine-learned potential, ±0.5 kcal/mol)

ion formed                   atom  deprotonation enthalpy (kcal/mol)
O=[N+]([O-])c1ccnc(C[O-])n1  O     363.7